Acidities (calculated, gas phase, 298.15 K, ±0.02 eV):

C=Cc1cccc(C(=O)NCC(=O)O)c1:

{"ion_formed": "C=Cc1cccc(C(=O)NCC(=O)[O-])c1", "atom": "O", "deprotonation_enthalpy_ev": 14.291}
{"ion_formed": "C=Cc1cccc(C(=O)[N-]CC(=O)O)c1", "atom": "N", "deprotonation_enthalpy_ev": 14.428}
{"ion_formed": "C=Cc1cccc(C(=O)N[CH-]C(=O)O)c1", "atom": "C", "deprotonation_enthalpy_ev": 15.288}

N#CCSCC1CC1:

{"ion_formed": "N#C[CH-]SCC1CC1", "atom": "C", "deprotonation_enthalpy_ev": 15.507}